Calculated conformers of CP(C)[C@H]1COC[C@](C)(/C=N/O)[C@H]1O (isolated molecules, atoms numbered as in the SMILES, hydrogens last, from a machine-learned potential, ±0.4 kJ/mol)

conformer: shape | ΔE (kJ/mol)
- 1: C1-P2-C4-C5 59°; C7-C8-C10-N11 -138°; C10-N11-O12-H30 -180°; C8-C13-O14-H32 165°; P2 on C4 equatorial; C9 on C8 equatorial; C10 on C8 axial; O14 on C13 axial | 0.00
- 2: C1-P2-C4-C5 -23°; C7-C8-C10-N11 -138°; C10-N11-O12-H30 -180°; C8-C13-O14-H32 -160°; P2 on C4 equatorial; C9 on C8 equatorial; C10 on C8 axial; O14 on C13 axial | 6.53
- 3: C1-P2-C4-C5 -23°; C7-C8-C10-N11 154°; C10-N11-O12-H30 178°; C8-C13-O14-H32 -157°; P2 on C4 equatorial; C9 on C8 equatorial; C10 on C8 axial; O14 on C13 axial | 9.02
- 4: C1-P2-C4-C5 -21°; C7-C8-C10-N11 22°; C10-N11-O12-H30 178°; C8-C13-O14-H32 -164°; P2 on C4 equatorial; C9 on C8 equatorial; C10 on C8 axial; O14 on C13 axial | 13.20
- 5: C1-P2-C4-C5 -10°; C7-C8-C10-N11 7°; C10-N11-O12-H30 180°; C8-C13-O14-H32 84°; P2 on C4 axial; C9 on C8 axial; C10 on C8 equatorial; O14 on C13 equatorial | 15.00